Deprotonation enthalpies of CCC(CCCO)(OC)OC (calculated, gas phase, 298.15 K, ±0.02 eV)

ion formed: atom, deprotonation enthalpy (eV)
- CCC(CCC[O-])(OC)OC: O, 16.116